Reaction enthalpies from bond strengths (computed, gas phase, 298.15 K, bond dissociation enthalpies in kJ/mol, machine-learned potential, ±2 kJ/mol)

N#Cc1cnccc1S + water, O -> N#CO + Sc1ccncc1; broken C-C in N#Cc1cnccc1S 560, O-H in water, O 496; formed C-O in N#CO 492, C-H in Sc1ccncc1 474; ΔH 1056 - 966 = 90 kJ/mol

C#Cc1c[nH]c(OC(C)=O)n1 + hydrogen, [H][H] -> acetic acid, CC(=O)O + C#Cc1c[nH]cn1; broken O-C in C#Cc1c[nH]c(OC(C)=O)n1 445, H-H in hydrogen, [H][H] 435; formed O-H in acetic acid, CC(=O)O 457, C-H in C#Cc1c[nH]cn1 489; ΔH 880 - 946 = -66 kJ/mol